Geometry, computed (isolated molecules, Å, at the energy minimum)

c1ccc2n[nH]nc2c1, C6H5N3

Rotational constants (GHz): 4.010, 1.711, 1.199

14
c1ccc2n[nH]nc2c1
C -1.088 0.945 -0.581
H -0.053 2.577 -1.457
N 0.285 -1.910 1.089
H 2.541 -0.364 0.314
N -1.799 -1.159 0.578
H -2.079 1.300 -0.823
C 1.552 -0.006 0.068
H 2.198 1.767 -0.902
C -0.896 -0.270 0.113
C 0.040 1.641 -0.925
C 0.400 -0.737 0.431
C 1.348 1.170 -0.603
H -1.424 -2.884 1.568
N -1.024 -2.073 1.128

c1ccc2nc(CO[C@H]3CCCOC3)ncc2c1, C14H16N2O2

Rotational constants (GHz): 0.796, 0.248, 0.219

34
c1ccc2nc(CO[C@H]3CCCOC3)ncc2c1
C 0.619 1.042 2.158
H -0.437 2.912 2.154
C -1.719 -0.117 -3.680
C 2.258 0.363 -1.046
H 0.089 -1.288 -3.852
H -2.018 -0.304 -4.712
C 1.765 -1.059 2.252
C -0.690 -1.118 -1.217
N 2.195 -0.908 1.025
H -0.701 0.615 5.780
H -0.015 0.857 -1.704
H -1.279 2.633 4.471
H 0.345 0.436 -4.102
C -2.456 -1.063 -2.751
H 2.141 1.404 -1.357
O 1.539 -0.500 -1.906
C 0.945 -0.108 2.905
C 0.464 -0.259 4.224
C 0.163 -0.167 -2.049
H 3.300 0.063 -1.127
O -2.070 -0.864 -1.401
H 2.066 -1.961 2.776
C -0.213 -0.293 -3.513
H -0.444 -2.148 -1.507
H -3.531 -0.900 -2.784
C -0.654 1.873 4.023
H 0.723 -1.146 4.786
H -2.254 -2.104 -3.038
H -0.492 -1.000 -0.154
N 1.071 1.202 0.880
C -0.193 2.039 2.741
H -2.004 0.908 -3.434
C -0.325 0.720 4.772
C 1.811 0.238 0.387

c1ccc2nc(COc3nnns3)ccc2c1, C11H8N4OS

Rotational constants (GHz): 1.132, 0.205, 0.197

25
c1ccc2nc(COc3nnns3)ccc2c1
H 1.634 1.919 1.900
N 3.688 -0.599 0.045
C 0.608 -1.058 0.685
C -2.895 -1.306 -0.534
S 4.493 1.074 -1.654
C -3.793 0.936 -0.576
H -2.474 2.510 0.049
H -4.880 -0.845 -1.147
H -0.627 -2.695 0.082
H 1.486 -1.648 0.901
C -1.516 0.593 0.151
C 3.516 0.646 -0.319
C 0.653 0.347 0.859
N 5.124 -0.498 -1.668
C 1.901 1.021 1.356
H -4.626 1.593 -0.781
H -2.998 -2.372 -0.692
O 2.705 1.514 0.249
C -3.939 -0.456 -0.786
N -0.361 1.148 0.612
N 4.608 -1.207 -0.745
C -0.550 -1.626 0.228
H 2.513 0.357 1.961
C -2.610 1.451 -0.118
C -1.660 -0.801 -0.059

c1ccc2nc(/N=N\[C@H]3CC[C@H]4CNCC[C@H]4C3)ccc2c1, C18H22N4

Rotational constants (GHz): 0.522, 0.161, 0.138

44
c1ccc2nc(/N=N\[C@H]3CC[C@H]4CNCC[C@H]4C3)ccc2c1
N 2.408 -0.542 -0.176
C -2.247 0.400 -2.079
C 3.376 -1.745 2.172
C -2.134 1.379 1.669
C 2.665 0.146 0.905
H -3.569 0.515 0.338
H 3.674 -4.434 1.900
H -0.430 2.258 -1.052
C 2.637 -1.888 -0.132
H -0.880 3.115 1.298
H -1.497 -0.494 -0.281
C 2.578 -4.006 -1.291
C -3.223 2.493 -0.343
C 2.376 -2.648 -1.294
H -2.424 3.237 -0.394
H -2.012 0.398 2.137
H 2.378 -4.582 -2.183
H -3.252 1.604 -3.566
H -4.588 1.757 -1.650
H 0.384 0.712 -1.267
C 3.177 -0.396 2.110
C -0.784 2.092 1.666
H 3.204 -5.729 -0.147
C -2.705 1.187 0.264
C 3.049 -4.660 -0.132
N 2.554 1.578 0.831
H -1.971 2.446 -2.718
C -2.788 1.733 -2.588
H 0.377 0.345 1.170
C 0.203 1.351 0.774
C 3.111 -2.542 1.031
H 3.747 -2.213 3.075
C -1.680 0.517 -0.663
H 3.389 0.261 2.940
C -0.337 1.248 -0.649
N -3.764 2.346 -1.691
H -1.481 0.017 -2.758
H -3.066 -0.327 -2.074
H -0.390 2.157 2.682
N 1.449 2.137 0.745
H -3.999 2.912 0.299
H 2.020 -2.128 -2.172
H -2.844 1.935 2.286
C 3.310 -3.942 1.008

c1ccc2nc(/N=N/C3CCCCC3)ncc2c1, C14H16N4

Rotational constants (GHz): 1.366, 0.163, 0.150

34
c1ccc2nc(/N=N/C3CCCCC3)ncc2c1
H -0.973 4.998 -1.511
C -2.744 3.755 -1.563
C 0.974 -4.159 0.067
C 3.024 -1.581 1.749
H 4.494 -3.893 1.715
C 3.087 -5.160 0.719
H -2.179 1.029 -1.636
N 0.577 -1.843 0.550
H -0.004 -4.207 -0.387
N 2.224 -0.544 1.714
C -2.400 1.439 -0.647
C 3.517 -3.975 1.256
H -0.196 2.654 -1.794
H 3.989 -1.444 2.227
N -0.172 0.750 -0.027
H 0.466 3.341 -0.316
H -2.836 0.634 -0.053
N 0.183 0.402 1.109
H -1.260 2.197 1.026
C 1.807 -5.248 0.122
H -3.437 4.595 -1.625
H -3.638 2.967 0.225
C 1.400 -2.928 0.614
H -2.552 3.422 -2.587
H 3.722 -6.033 0.748
H -1.633 4.607 0.067
C 1.039 -0.748 1.087
C -3.369 2.610 -0.773
C 2.676 -2.841 1.210
H 1.485 -6.190 -0.298
C -1.090 1.889 -0.010
H -4.291 2.276 -1.249
C -1.430 4.198 -0.927
C -0.460 3.028 -0.802

c1ccc2nc(/N=N\C3CCCCC3)ncc2c1, C14H16N4

Rotational constants (GHz): 0.789, 0.248, 0.226

34
c1ccc2nc(/N=N\C3CCCCC3)ncc2c1
C 2.808 1.879 1.145
H 3.595 2.690 -0.698
H 4.415 1.244 -0.132
C -4.611 -0.058 -1.573
H -1.914 -1.853 -2.666
H 0.672 0.169 0.779
N 1.507 -1.652 1.505
C 3.433 1.715 -0.237
H -4.036 -0.866 -3.490
H 3.456 2.473 1.791
H 3.204 -1.066 -0.368
H 3.026 0.701 -2.104
H 1.867 2.430 1.050
C -0.774 -1.536 1.058
N -1.519 -0.904 2.003
C -2.641 -0.380 1.572
C 2.273 -0.507 -0.489
C 2.554 0.847 -1.132
H -4.923 0.617 0.434
H -5.530 0.366 -1.951
C 2.535 0.524 1.789
H 1.606 1.362 -1.314
C -2.214 -1.175 -0.649
N 0.393 -2.193 1.578
H 3.473 -0.013 1.948
C -3.754 -0.762 -2.451
H 1.607 -1.106 -1.111
C -2.578 -1.312 -2.007
C -4.277 0.082 -0.251
N -1.039 -1.709 -0.208
H -3.251 0.146 2.299
C -3.070 -0.476 0.228
C 1.645 -0.322 0.890
H 2.062 0.645 2.765